**Computed bond strengths (gas phase, 298.15 K, from a machine-learned potential, ±0.6 kcal/mol)**

CSCOC(=O)c1cccc(Cl)c1:

bond	radicals formed	bond dissociation enthalpy (kcal/mol)
C-S	methyl radical ([CH3]) + O=C(OC[S])c1cccc(Cl)c1	73.7
C-S	C[S] + [CH2]OC(=O)c1cccc(Cl)c1	72.0
C-O	[CH2]SC + [O]C(=O)c1cccc(Cl)c1	81.6
C-O	CSC[O] + O=[C]c1cccc(Cl)c1	97.9
C-C	CSCO[C]=O + Clc1c[c]ccc1	107.1
C-Cl	CSCOC(=O)c1c[c]ccc1 + chlorine atom ([Cl])	96.5
C-H	[CH2]SCOC(=O)c1cccc(Cl)c1 + hydrogen atom ([H])	95.7
C-H	CS[CH]OC(=O)c1cccc(Cl)c1 + hydrogen atom ([H])	94.3
C-H	CSCOC(=O)c1[c]ccc(Cl)c1 + hydrogen atom ([H])	115.0
C-H	CSCOC(=O)c1c[c]cc(Cl)c1 + hydrogen atom ([H])	113.3
C-H	CSCOC(=O)c1cc[c]c(Cl)c1 + hydrogen atom ([H])	114.6
C-H	CSCOC(=O)c1[c]c(Cl)ccc1 + hydrogen atom ([H])	115.7

CSCOC(=O)c1cccc(O)c1:

bond	radicals formed	bond dissociation enthalpy (kcal/mol)
C-S	methyl radical ([CH3]) + O=C(OC[S])c1cccc(O)c1	73.6
C-S	C[S] + [CH2]OC(=O)c1cccc(O)c1	71.8
C-O	[CH2]SC + [O]C(=O)c1cccc(O)c1	81.2
C-O	CSC[O] + O=[C]c1cccc(O)c1	97.6
C-C	CSCO[C]=O + Oc1c[c]ccc1	107.7
C-O	CSCOC(=O)c1c[c]ccc1 + hydroxyl radical ([OH])	111.8
C-H	[CH2]SCOC(=O)c1cccc(O)c1 + hydrogen atom ([H])	94.8
C-H	CS[CH]OC(=O)c1cccc(O)c1 + hydrogen atom ([H])	94.3
C-H	CSCOC(=O)c1[c]ccc(O)c1 + hydrogen atom ([H])	114.9
C-H	CSCOC(=O)c1c[c]cc(O)c1 + hydrogen atom ([H])	113.1
C-H	CSCOC(=O)c1cc[c]c(O)c1 + hydrogen atom ([H])	114.3
O-H	CSCOC(=O)c1cccc([O])c1 + hydrogen atom ([H])	89.5
C-H	CSCOC(=O)c1[c]c(O)ccc1 + hydrogen atom ([H])	115.1

CSCOC(=O)c1cccc(S(C)(=O)=O)c1:

bond	radicals formed	bond dissociation enthalpy (kcal/mol)
C-S	methyl radical ([CH3]) + CS(=O)(=O)c1cccc(C(=O)OC[S])c1	73.5
C-S	C[S] + [CH2]OC(=O)c1cccc(S(C)(=O)=O)c1	71.8
C-O	[CH2]SC + CS(=O)(=O)c1cccc(C([O])=O)c1	82.0
C-O	CSC[O] + CS(=O)(=O)c1cccc([C]=O)c1	98.2
C-C	CSCO[C]=O + CS(=O)(=O)c1c[c]ccc1	107.0
C-S	CSCOC(=O)c1c[c]ccc1 + C[S](=O)=O	82.1
C-S	CSCOC(=O)c1cccc([S](=O)=O)c1 + methyl radical ([CH3])	72.0
C-H	[CH2]SCOC(=O)c1cccc(S(C)(=O)=O)c1 + hydrogen atom ([H])	95.5
C-H	CS[CH]OC(=O)c1cccc(S(C)(=O)=O)c1 + hydrogen atom ([H])	93.8
C-H	CSCOC(=O)c1[c]ccc(S(C)(=O)=O)c1 + hydrogen atom ([H])	114.3
C-H	CSCOC(=O)c1c[c]cc(S(C)(=O)=O)c1 + hydrogen atom ([H])	113.5
C-H	CSCOC(=O)c1cc[c]c(S(C)(=O)=O)c1 + hydrogen atom ([H])	114.7
C-H	[CH2]S(=O)(=O)c1cccc(C(=O)OCSC)c1 + hydrogen atom ([H])	104.3
C-H	CSCOC(=O)c1[c]c(S(C)(=O)=O)ccc1 + hydrogen atom ([H])	115.2

CSCOC(=O)c1cccc(S)c1:

bond	radicals formed	bond dissociation enthalpy (kcal/mol)
C-S	methyl radical ([CH3]) + O=C(OC[S])c1cccc(S)c1	73.2
C-S	C[S] + [CH2]OC(=O)c1cccc(S)c1	71.5
C-O	[CH2]SC + [O]C(=O)c1cccc(S)c1	80.8
C-O	CSC[O] + O=[C]c1cccc(S)c1	97.2
C-C	CSCO[C]=O + Sc1c[c]ccc1	106.9
C-S	CSCOC(=O)c1c[c]ccc1 + sulfanyl radical ([SH])	87.3
C-H	[CH2]SCOC(=O)c1cccc(S)c1 + hydrogen atom ([H])	95.2
C-H	CS[CH]OC(=O)c1cccc(S)c1 + hydrogen atom ([H])	93.9
C-H	CSCOC(=O)c1[c]ccc(S)c1 + hydrogen atom ([H])	114.5
C-H	CSCOC(=O)c1c[c]cc(S)c1 + hydrogen atom ([H])	113.0
C-H	CSCOC(=O)c1cc[c]c(S)c1 + hydrogen atom ([H])	113.5
S-H	CSCOC(=O)c1cccc([S])c1 + hydrogen atom ([H])	81.1
C-H	CSCOC(=O)c1[c]c(S)ccc1 + hydrogen atom ([H])	113.9

CSCOC(=O)c1cccc([N+](=O)[O-])c1:

bond	radicals formed	bond dissociation enthalpy (kcal/mol)
C-S	methyl radical ([CH3]) + O=C(OC[S])c1cccc([N+](=O)[O-])c1	73.7
C-S	C[S] + [CH2]OC(=O)c1cccc([N+](=O)[O-])c1	72.0
C-O	[CH2]SC + [O]C(=O)c1cccc([N+](=O)[O-])c1	82.4
C-O	CSC[O] + O=[C]c1cccc([N+](=O)[O-])c1	98.5
C-C	CSCO[C]=O + O=[N+]([O-])c1c[c]ccc1	107.2
C-H	[CH2]SCOC(=O)c1cccc([N+](=O)[O-])c1 + hydrogen atom ([H])	95.8
C-H	CS[CH]OC(=O)c1cccc([N+](=O)[O-])c1 + hydrogen atom ([H])	94.2
C-H	CSCOC(=O)c1[c]ccc([N+](=O)[O-])c1 + hydrogen atom ([H])	114.7
C-H	CSCOC(=O)c1c[c]cc([N+](=O)[O-])c1 + hydrogen atom ([H])	113.8
C-H	CSCOC(=O)c1cc[c]c([N+](=O)[O-])c1 + hydrogen atom ([H])	115.7
C-H	CSCOC(=O)c1[c]c([N+](=O)[O-])ccc1 + hydrogen atom ([H])	116.1
C-N	CSCOC(=O)c1c[c]ccc1 + O=[N+][O-]	72.6

CSCOC(=O)c1ccccc1:

bond	radicals formed	bond dissociation enthalpy (kcal/mol)
C-S	methyl radical ([CH3]) + O=C(OC[S])c1ccccc1	73.2
C-S	C[S] + [CH2]OC(=O)c1ccccc1	71.4
C-O	[CH2]SC + [O]C(=O)c1ccccc1	80.5
C-O	CSC[O] + O=[C]c1ccccc1	97.1
C-C	CSCO[C]=O + phenyl radical ([c]1ccccc1)	107.0
C-H	[CH2]SCOC(=O)c1ccccc1 + hydrogen atom ([H])	94.4
C-H	CS[CH]OC(=O)c1ccccc1 + hydrogen atom ([H])	93.9
C-H	CSCOC(=O)c1[c]cccc1 + hydrogen atom ([H])	113.8
C-H	CSCOC(=O)c1c[c]ccc1 + hydrogen atom ([H])	112.4
C-H	CSCOC(=O)c1cc[c]cc1 + hydrogen atom ([H])	112.8

CSc1cccc(C(=O)OCC(C)(C)C)c1:

bond	radicals formed	bond dissociation enthalpy (kcal/mol)
C-S	methyl radical ([CH3]) + CC(C)(C)COC(=O)c1cccc([S])c1	68.1
C-S	C[S] + CC(C)(C)COC(=O)c1c[c]ccc1	86.9
C-C	CSc1c[c]ccc1 + CC(C)(C)CO[C]=O	107.7
C-O	CSc1cccc([C]=O)c1 + CC(C)(C)C[O]	100.1
C-O	CSc1cccc(C([O])=O)c1 + [CH2]C(C)(C)C	91.1
C-C	[CH2]OC(=O)c1cccc(SC)c1 + tert-butyl radical (C[C](C)C)	87.6
C-C	CSc1cccc(C(=O)OC[C](C)C)c1 + methyl radical ([CH3])	88.3
C-H	[CH2]Sc1cccc(C(=O)OCC(C)(C)C)c1 + hydrogen atom ([H])	94.5
C-H	CSc1[c]ccc(C(=O)OCC(C)(C)C)c1 + hydrogen atom ([H])	113.4
C-H	CSc1c[c]cc(C(=O)OCC(C)(C)C)c1 + hydrogen atom ([H])	112.8
C-H	CSc1cc[c]c(C(=O)OCC(C)(C)C)c1 + hydrogen atom ([H])	114.2
C-H	CSc1cccc(C(=O)O[CH]C(C)(C)C)c1 + hydrogen atom ([H])	98.5
C-H	[CH2]C(C)(C)COC(=O)c1cccc(SC)c1 + hydrogen atom ([H])	102.9
C-H	CSc1[c]c(C(=O)OCC(C)(C)C)ccc1 + hydrogen atom ([H])	114.2

CSc1cccc(C(=O)OCC(N)=O)c1:

bond	radicals formed	bond dissociation enthalpy (kcal/mol)
C-S	methyl radical ([CH3]) + NC(=O)COC(=O)c1cccc([S])c1	68.3
C-S	C[S] + NC(=O)COC(=O)c1c[c]ccc1	86.9
C-C	CSc1c[c]ccc1 + NC(=O)CO[C]=O	108.0
C-O	CSc1cccc([C]=O)c1 + NC(=O)C[O]	97.9
C-O	CSc1cccc(C([O])=O)c1 + [CH2]C(N)=O	84.5
C-C	[CH2]OC(=O)c1cccc(SC)c1 + N[C]=O	85.1
C-N	CSc1cccc(C(=O)OC[C]=O)c1 + amino radical ([NH2])	99.7
C-H	[CH2]Sc1cccc(C(=O)OCC(N)=O)c1 + hydrogen atom ([H])	94.5
C-H	CSc1[c]ccc(C(=O)OCC(N)=O)c1 + hydrogen atom ([H])	112.6
C-H	CSc1c[c]cc(C(=O)OCC(N)=O)c1 + hydrogen atom ([H])	113.1
C-H	CSc1cc[c]c(C(=O)OCC(N)=O)c1 + hydrogen atom ([H])	115.4
C-H	CSc1cccc(C(=O)O[CH]C(N)=O)c1 + hydrogen atom ([H])	92.4
N-H	CSc1cccc(C(=O)OCC([NH])=O)c1 + hydrogen atom ([H])	113.0
C-H	CSc1[c]c(C(=O)OCC(N)=O)ccc1 + hydrogen atom ([H])	113.2